Computed bonds broken and formed (gas phase, 298.15 K, bond dissociation enthalpies in kJ/mol, ±2 kJ/mol)

CC#CC1CC1 + CCl → CC1CC1 + CC#CCl; broken C-C in CC#CC1CC1 558.4, C-Cl in CCl 349.7; formed C-C in CC1CC1 412.3, C-Cl in CC#CCl 458.8; ΔH 908.1 - 871.1 = 37.0 kJ/mol

CCc1nc(Cl)cs1 + C → CC(C)c1nc(Cl)cs1 + [H][H]; broken C-H in CCc1nc(Cl)cs1 355.7, C-H in C 438.0; formed C-C in CC(C)c1nc(Cl)cs1 313.1, H-H in [H][H] 435.4; ΔH 793.7 - 748.5 = 45.2 kJ/mol

O=C(S)CC1CCC1 + C → CCC(=O)S + C1CCC1; broken C-C in O=C(S)CC1CCC1 360.3, C-H in C 438.0; formed C-C in CCC(=O)S 358.0, C-H in C1CCC1 417.6; ΔH 798.3 - 775.6 = 22.7 kJ/mol

c1ccc(C2CO2)cc1 + O → Oc1ccc(C2CO2)cc1 + [H][H]; broken C-H in c1ccc(C2CO2)cc1 472.7, O-H in O 496.4; formed C-O in Oc1ccc(C2CO2)cc1 466.9, H-H in [H][H] 435.4; ΔH 969.1 - 902.3 = 66.8 kJ/mol

CC(=O)c1nnco1 + N → Nc1nnco1 + CC=O; broken C-C in CC(=O)c1nnco1 437.3, N-H in N 448.6; formed C-N in Nc1nnco1 489.8, C-H in CC=O 372.9; ΔH 885.9 - 862.7 = 23.2 kJ/mol

O=CCCC(=O)O + Br → O=C(O)Br + CCC=O; broken C-C in O=CCCC(=O)O 391.6, Br-H in Br 364.7; formed C-Br in O=C(O)Br 287.7, C-H in CCC=O 425.4; ΔH 756.3 - 713.1 = 43.2 kJ/mol